Distorted molecules, calculated positions (Å) and forces (eV/Å, ±0.009). Atoms in the order of the SMILES, hydrogens last

# CC(=O)N/C=C(/C)CCl

Energy above the relaxed shape: 0.627 eV

Positions:
C1 0.910 1.843 2.571
C2 0.343 1.800 1.273
O3 -0.046 2.807 0.643
N4 0.184 0.575 0.695
C5 -0.179 0.393 -0.703
C6 -0.458 -0.829 -1.208
C7 -0.697 -1.035 -2.615
C8 -0.488 -2.021 -0.260
Cl9 1.168 -2.625 0.221
H10 0.700 0.914 3.105
H11 0.473 2.691 3.131
H12 1.922 2.030 2.523
H13 0.617 -0.201 1.194
H14 -0.127 1.282 -1.203
H15 -0.672 -0.056 -3.169
H16 -1.661 -1.427 -2.813
H17 0.111 -1.649 -3.084
H18 -1.043 -1.811 0.613
H19 -0.892 -2.866 -0.818

Forces:
C1 -1.562 0.139 2.970
C2 -2.317 1.877 -4.293
O3 0.774 -1.156 1.143
N4 0.151 -1.323 -0.831
C5 0.476 -2.291 3.049
C6 0.740 0.776 2.664
C7 1.294 1.151 -2.407
C8 0.643 -0.119 -2.190
Cl9 -0.340 0.375 0.041
H10 0.284 0.151 0.136
H11 0.130 -0.533 -0.312
H12 2.345 0.172 -0.093
H13 -0.298 0.173 -0.465
H14 -0.108 1.991 -1.492
H15 0.058 -0.825 0.586
H16 -0.854 -0.825 -0.233
H17 -0.800 0.153 0.332
H18 -0.418 0.071 1.025
H19 -0.201 0.039 0.373

Bond to hydrogen, length, relaxed length, force on H away from its neighbour:
C1–H10 1.092 1.089 -0.117
C1–H11 1.106 1.086 -0.618
C1–H12 1.030 1.090 2.339
N4–H13 1.019 1.006 -0.486
C5–H14 1.021 1.080 2.458
C7–H15 1.125 1.087 -1.005
C7–H16 1.059 1.092 1.126
C7–H17 1.118 1.092 -0.802
C8–H18 1.056 1.088 1.082
C8–H19 1.090 1.084 -0.147

# C#C/C(=C\c1cccs1)C1CC1

Energy above the relaxed shape: 0.308 eV

Positions:
C1 -1.888 -2.005 0.884
C2 -0.950 -1.441 0.368
C3 0.167 -0.858 -0.302
C4 0.677 0.351 0.015
C5 0.222 1.288 1.024
C6 -0.812 1.239 1.933
C7 -0.955 2.412 2.800
C8 0.069 3.323 2.439
S9 1.082 2.779 1.178
C10 0.744 -1.700 -1.390
C11 0.074 -1.715 -2.738
C12 1.432 -1.092 -2.573
H13 -2.712 -2.482 1.351
H14 1.542 0.670 -0.553
H15 -1.479 0.398 2.014
H16 -1.638 2.547 3.508
H17 0.235 4.285 2.894
H18 1.121 -2.657 -1.053
H19 -0.763 -1.045 -2.872
H20 -0.003 -2.659 -3.255
H21 2.286 -1.613 -2.977
H22 1.489 -0.015 -2.632

Forces:
C1 0.070 0.036 -0.038
C2 -0.057 -0.035 0.025
C3 0.013 -0.011 -0.008
C4 -0.021 -0.007 0.023
C5 -0.229 0.146 0.292
C6 -0.637 0.776 1.079
C7 5.192 -0.705 -5.182
C8 -1.495 -0.727 0.918
S9 -0.296 0.034 0.286
C10 -0.011 -0.015 0.035
C11 -0.030 -0.032 -0.036
C12 0.014 0.041 0.000
H13 -0.017 -0.012 0.009
H14 -0.009 0.001 0.002
H15 0.029 -0.096 -0.091
H16 -2.647 0.532 2.745
H17 0.110 0.062 -0.061
H18 -0.004 0.013 -0.007
H19 0.012 -0.008 0.005
H20 0.005 0.027 0.012
H21 0.010 -0.007 -0.003
H22 0.001 -0.011 -0.003

Bond to hydrogen, length, relaxed length, force on H away from its neighbour:
C1–H13 1.060 1.060 0.023
C4–H14 1.083 1.083 -0.008
C6–H15 1.076 1.076 0.050
C7–H16 0.993 1.079 3.850
C8–H17 1.077 1.077 0.047
C10–H18 1.082 1.082 -0.015
C11–H19 1.080 1.080 -0.015
C11–H20 1.079 1.079 -0.030
C12–H21 1.079 1.079 0.012
C12–H22 1.080 1.080 -0.011

# C=CO[C@@H](/C=C\C(=C)C)c1ccco1

Energy above the relaxed shape: 0.615 eV

Positions:
C1 -2.914 -1.128 0.193
C2 -2.063 -1.886 0.886
O3 -0.711 -1.775 0.964
C4 -0.125 -0.683 0.258
C5 1.265 -0.553 0.799
C6 1.834 0.566 1.261
C7 1.240 1.912 1.331
C8 0.615 2.485 0.296
C9 1.421 2.619 2.645
C10 -0.135 -0.857 -1.140
C11 0.038 -2.113 -1.924
C12 -0.027 -1.732 -3.304
C13 -0.215 -0.391 -3.317
O14 -0.276 0.094 -2.044
H15 -2.611 -0.313 -0.443
H16 -3.966 -1.353 0.265
H17 -2.400 -2.713 1.495
H18 -0.691 0.232 0.443
H19 1.824 -1.482 0.823
H20 2.833 0.478 1.677
H21 0.529 1.990 -0.660
H22 0.197 3.478 0.389
H23 0.946 2.060 3.451
H24 2.481 2.700 2.892
H25 0.996 3.620 2.615
H26 0.167 -3.099 -1.514
H27 0.054 -2.371 -4.165
H28 -0.322 0.334 -4.101

Forces:
C1 -0.006 -0.012 0.036
C2 -0.035 -0.028 0.003
O3 -0.003 -0.025 -0.228
C4 -0.183 1.375 2.485
C5 0.097 0.000 0.166
C6 0.008 0.031 -0.001
C7 0.025 -0.038 0.046
C8 -0.020 0.013 -0.019
C9 0.005 0.020 -0.017
C10 0.833 -6.408 -5.802
C11 -0.354 2.984 1.694
C12 0.024 -0.178 0.979
C13 0.000 0.010 0.292
O14 -0.339 2.043 -0.172
H15 -0.011 0.013 -0.016
H16 0.001 0.003 0.000
H17 0.015 0.018 -0.017
H18 -0.002 0.153 0.481
H19 -0.026 0.005 -0.032
H20 -0.011 -0.001 -0.016
H21 0.003 0.011 -0.007
H22 -0.001 -0.001 -0.007
H23 -0.006 -0.006 0.010
H24 0.002 -0.001 0.001
H25 0.003 -0.011 -0.001
H26 -0.014 -0.018 0.051
H27 -0.005 -0.013 0.008
H28 -0.002 0.057 0.083

Bond to hydrogen, length, relaxed length, force on H away from its neighbour:
C1–H15 1.077 1.077 0.016
C1–H16 1.078 1.078 -0.002
C2–H17 1.081 1.081 -0.028
C4–H18 1.092 1.092 0.211
C5–H19 1.084 1.084 -0.018
C6–H20 1.086 1.086 -0.016
C8–H21 1.080 1.080 0.001
C8–H22 1.081 1.081 -0.001
C9–H23 1.090 1.090 0.013
C9–H24 1.091 1.091 0.002
C9–H25 1.088 1.088 -0.011
C11–H26 1.076 1.076 0.034
C12–H27 1.075 1.075 0.001
C13–H28 1.073 1.073 -0.022